# Vibrations, computed (isolated molecules, harmonic)

## CO/N=C/C=C\Cc1ccccc1, C11H13NO

Vibrational wavenumbers, cm⁻¹: 17, 20, 64, 100, 114, 164, 174, 215, 230, 293, 352, 410, 435, 465, 488, 500, 595, 628, 645, 710, 758, 765, 847, 859, 920, 925, 953, 954, 988, 1003, 1006, 1011, 1020, 1050, 1096, 1106, 1157, 1173, 1185, 1200, 1214, 1218, 1226, 1270, 1308, 1336, 1347, 1365, 1446, 1468, 1484, 1491, 1491, 1517, 1532, 1623, 1633, 1653, 1693, 3040, 3048, 3096, 3117, 3140, 3156, 3158, 3169, 3171, 3186, 3187, 3195, 3207
Zero-point energy: 135.5 kcal/mol
Entropy at 298.15 K (vibrations below 60 cm^-1 counted as 60): 471.1 J/(mol K)
Rotational constants (GHz): 2.066, 0.286, 0.263

## COc1cccc2cc(CO)[nH]c12, C10H11NO2

Vibrational wavenumbers, cm⁻¹: 49, 78, 100, 160, 185, 221, 247, 282, 304, 344, 360, 396, 460, 490, 532, 563, 595, 621, 643, 700, 741, 765, 784, 813, 868, 878, 963, 975, 996, 1009, 1058, 1078, 1132, 1165, 1184, 1194, 1205, 1218, 1235, 1292, 1337, 1349, 1365, 1406, 1425, 1458, 1475, 1486, 1504, 1511, 1519, 1544, 1606, 1635, 1679, 3025, 3044, 3094, 3098, 3160, 3186, 3203, 3218, 3248, 3677, 3828
Zero-point energy: 122.9 kcal/mol
Entropy at 298.15 K (vibrations below 60 cm^-1 counted as 60): 442.6 J/(mol K)
Rotational constants (GHz): 1.350, 0.562, 0.407

## CC#C/C(C)=C\CCO, C8H12O

Vibrational wavenumbers, cm⁻¹: 14, 31, 80, 100, 148, 168, 192, 251, 294, 316, 332, 368, 432, 491, 584, 595, 640, 840, 874, 927, 964, 1052, 1054, 1057, 1068, 1077, 1099, 1134, 1207, 1217, 1277, 1348, 1374, 1394, 1416, 1420, 1433, 1479, 1485, 1491, 1491, 1502, 1523, 1686, 2295, 3000, 3040, 3040, 3048, 3098, 3104, 3108, 3122, 3125, 3131, 3146, 3801
Zero-point energy: 112.9 kcal/mol
Entropy at 298.15 K (vibrations below 60 cm^-1 counted as 60): 438.7 J/(mol K)
Rotational constants (GHz): 1.738, 1.085, 0.772

## OCCc1cnc(NCOc2cc3ccccc3cn2)nc1, C16H16N4O2

Vibrational wavenumbers, cm⁻¹: 12, 24, 40, 44, 65, 69, 113, 129, 148, 189, 191, 247, 279, 300, 319, 342, 368, 392, 415, 426, 435, 474, 487, 507, 521, 540, 563, 584, 629, 652, 659, 676, 706, 745, 760, 766, 786, 797, 822, 854, 863, 871, 884, 895, 945, 945, 963, 975, 978, 999, 1002, 1019, 1032, 1046, 1058, 1080, 1093, 1143, 1157, 1167, 1184, 1191, 1220, 1240, 1250, 1261, 1281, 1291, 1318, 1343, 1348, 1367, 1371, 1376, 1390, 1417, 1428, 1432, 1434, 1469, 1476, 1481, 1489, 1500, 1514, 1537, 1554, 1608, 1612, 1637, 1654, 1682, 3014, 3042, 3094, 3109, 3114, 3148, 3155, 3158, 3178, 3182, 3193, 3196, 3206, 3208, 3624, 3826
Zero-point energy: 191.6 kcal/mol
Entropy at 298.15 K (vibrations below 60 cm^-1 counted as 60): 584.2 J/(mol K)
Rotational constants (GHz): 0.758, 0.101, 0.099

## CC(C)[C@@H]1[C@H]2CCCS[C@H]21, C9H16S

Vibrational wavenumbers, cm⁻¹: 60, 89, 108, 178, 228, 233, 254, 274, 335, 361, 399, 432, 434, 452, 594, 684, 731, 810, 823, 866, 906, 920, 931, 944, 970, 986, 1006, 1028, 1053, 1076, 1107, 1110, 1159, 1169, 1187, 1203, 1223, 1241, 1277, 1299, 1305, 1331, 1352, 1372, 1383, 1399, 1403, 1420, 1473, 1477, 1490, 1492, 1498, 1499, 1510, 1517, 3008, 3021, 3026, 3029, 3035, 3041, 3063, 3083, 3099, 3104, 3107, 3109, 3113, 3125, 3130, 3151
Zero-point energy: 146.2 kcal/mol
Entropy at 298.15 K (vibrations below 60 cm^-1 counted as 60): 423.8 J/(mol K)
Rotational constants (GHz): 1.990, 0.750, 0.602